## Heats of reaction, calculated (isolated molecules, 298.15 K, from a machine-learned potential, ±0.7 kcal/mol)

reaction: type, ΔH (kcal/mol)
O=Cc1cnccc1F + ClCl → O=Cc1cncc(Cl)c1F + Cl: chlorination of the aromatic ring, -25.2
O=Cc1cnccc1F + C#N → N#CC(O)c1cnccc1F: addition of hydrogen cyanide to the carbonyl group, -9.8
CC(=O)C(C)(N)O + ClCl → CC(=O)C(N)(O)CCl + Cl: chlorination of a saturated carbon, -26.8
CC(=O)C(C)(N)O + C → CC(C)(N)O + CC=O: exchange of groups with methane, 9.5
FC(F)C1CCC(OC(F)(F)F)C1 + ClCl → FC(F)(F)OC1CCC(C(F)(F)Cl)C1 + Cl: chlorination of a saturated carbon, -30.8
FC(F)C1CCC(OC(F)(F)F)C1 + ClCl → FC(F)C1CC(OC(F)(F)F)CC1Cl + Cl: chlorination of a saturated carbon, -28.8
CC(=O)Oc1nc2ccc([N+](=O)[O-])cc2[nH]1 + ClCl → CC(=O)Oc1nc2ccc([N+](=O)[O-])c(Cl)c2[nH]1 + Cl: chlorination of the aromatic ring, -22.3
CC(=O)Oc1nc2ccc([N+](=O)[O-])cc2[nH]1 + O[N+](=O)[O-] → CC(=O)Oc1nc2ccc([N+](=O)[O-])c([N+](=O)[O-])c2[nH]1 + O: nitration of the aromatic ring with nitric acid, -19.5
COc1ccc(CC([SiH3])Cl)cc1 + C → CCc1ccc(OC)cc1 + [SiH3]CCl: exchange of groups with methane, 5.1
COc1ccc(CC([SiH3])Cl)cc1 + ClCl → COc1ccc(C(Cl)C([SiH3])Cl)cc1 + Cl: chlorination of a saturated carbon, -28.8
C#Cc1cc(N)cc(OC)c1 + C → C#C + COc1cc(C)cc(N)c1: exchange of groups with methane, 8.2
C#Cc1cc(N)cc(OC)c1 + [H][H] → C=Cc1cc(N)cc(OC)c1: hydrogenation of the C#C bond to C=C, -40.8